# Computed conformers (gas phase, atoms numbered as in the SMILES, hydrogens last, machine-learned potential, ±0.004 eV)

## C#CCC[C@@H](C)Br

| conformer | shape | energy above the lowest (eV) |
| --- | --- | --- |
| 1 | C2-C3-C4-C5 -60°; C3-C4-C5-C6 174° | 0.000 |
| 2 | C2-C3-C4-C5 -177°; C3-C4-C5-C6 175° | 0.031 |
| 3 | C2-C3-C4-C5 57°; C3-C4-C5-C6 62° | 0.040 |
| 4 | C2-C3-C4-C5 -178°; C3-C4-C5-C6 -57° | 0.064 |
| 5 | C2-C3-C4-C5 176°; C3-C4-C5-C6 65° | 0.079 |

## CC(=O)C=C=Cc1ccc(C)cc1

| conformer | shape | energy above the lowest (eV) |
| --- | --- | --- |
| 1 | C1-C2-C4-C5 -1°; C5-C6-C7-C8 -180° | 0.000 |
| 2 | C1-C2-C4-C5 1°; C5-C6-C7-C8 -179° | 0.001 |
| 3 | C1-C2-C4-C5 0°; C5-C6-C7-C8 -179° | 0.001 |
| 4 | C1-C2-C4-C5 -176°; C5-C6-C7-C8 179° | 0.123 |

## C=Cn1nnnc1C(=O)Nc1c(O)cccc1CC

| conformer | shape | energy above the lowest (eV) |
| --- | --- | --- |
| 1 | C1-C2-N3-N4 -3°; N6-C7-C8-O9 -175°; C7-C8-N10-C11 -173°; C8-N10-C11-C12 -44°; C11-C12-O13-H24 37°; hydrogen bond N10-H···N6 2.21 Å; hydrogen bond O13-H···O9 1.72 Å | 0.000 |
| 2 | C1-C2-N3-N4 2°; N6-C7-C8-O9 177°; C7-C8-N10-C11 173°; C8-N10-C11-C12 44°; C11-C12-O13-H24 -38°; hydrogen bond N10-H···N6 2.21 Å; hydrogen bond O13-H···O9 1.72 Å | 0.003 |
| 3 | C1-C2-N3-N4 1°; N6-C7-C8-O9 175°; C7-C8-N10-C11 174°; C8-N10-C11-C12 43°; C11-C12-O13-H24 -38°; hydrogen bond N10-H···N6 2.21 Å; hydrogen bond O13-H···O9 1.72 Å | 0.026 |

## C#CC/C=C/N(C)Cc1ccc(C)cc1

| conformer | shape | energy above the lowest (eV) |
| --- | --- | --- |
| 1 | C2-C3-C4-C5 -5°; C4-C5-N6-C7 -6°; C5-N6-C8-C9 80°; N6-C8-C9-C10 105° | 0.000 |
| 2 | C2-C3-C4-C5 -121°; C4-C5-N6-C7 -6°; C5-N6-C8-C9 80°; N6-C8-C9-C10 106° | 0.026 |
| 3 | C2-C3-C4-C5 -122°; C4-C5-N6-C7 -7°; C5-N6-C8-C9 87°; N6-C8-C9-C10 -43° | 0.029 |
| 4 | C2-C3-C4-C5 114°; C4-C5-N6-C7 -6°; C5-N6-C8-C9 87°; N6-C8-C9-C10 -55° | 0.038 |
| 5 | C2-C3-C4-C5 115°; C4-C5-N6-C7 -6°; C5-N6-C8-C9 88°; N6-C8-C9-C10 137° | 0.040 |

## C#CC/C=C\N(C)Cc1ccc(C)cc1

| conformer | shape | energy above the lowest (eV) |
| --- | --- | --- |
| 1 | C2-C3-C4-C5 106°; C4-C5-N6-C7 167°; C5-N6-C8-C9 151°; N6-C8-C9-C10 -30° | 0.000 |
| 2 | C2-C3-C4-C5 106°; C4-C5-N6-C7 168°; C5-N6-C8-C9 146°; N6-C8-C9-C10 -26° | 0.001 |
| 3 | C2-C3-C4-C5 106°; C4-C5-N6-C7 169°; C5-N6-C8-C9 142°; N6-C8-C9-C10 -21° | 0.001 |
| 4 | C2-C3-C4-C5 105°; C4-C5-N6-C7 169°; C5-N6-C8-C9 141°; N6-C8-C9-C10 -19° | 0.001 |

## OCC[C@@H]1CC[C@@H](/C=C/[C@@]23CCCN[C@@H]2NCC3)[C@H]2CCN[C@H]12

| conformer | shape | energy above the lowest (eV) |
| --- | --- | --- |
| 1 | H24-O1-C2-C3 -22°; O1-C2-C3-C4 78°; C2-C3-C4-C5 81°; C6-C7-C8-C9 -9°; C8-C9-C10-C11 -122°; C3 on C4 axial; C8 on C7 axial; C20 on C19 equatorial; N22 on C23 equatorial; C9 on C10 axial; C18 on C10 equatorial; N16 on C15 axial; hydrogen bond O1-H···N22 1.86 Å | 0.000 |
| 2 | H24-O1-C2-C3 -61°; O1-C2-C3-C4 178°; C2-C3-C4-C5 -153°; C6-C7-C8-C9 -129°; C8-C9-C10-C11 106°; C3 on C4 axial; C8 on C7 axial; C20 on C19 equatorial; N22 on C23 equatorial; C9 on C10 axial; C18 on C10 equatorial; N16 on C15 axial | 0.022 |
| 3 | H24-O1-C2-C3 14°; O1-C2-C3-C4 60°; C2-C3-C4-C5 54°; C6-C7-C8-C9 -117°; C8-C9-C10-C11 7°; hydrogen bond O1-H···N22 1.83 Å | 0.056 |
| 4 | H24-O1-C2-C3 65°; O1-C2-C3-C4 60°; C2-C3-C4-C5 -152°; C6-C7-C8-C9 123°; C8-C9-C10-C11 8°; C3 on C4 axial; C8 on C7 axial; C20 on C19 equatorial; N22 on C23 equatorial; C9 on C10 axial; C18 on C10 equatorial; N16 on C15 axial | 0.065 |
| 5 | H24-O1-C2-C3 171°; O1-C2-C3-C4 173°; C2-C3-C4-C5 -157°; C6-C7-C8-C9 -11°; C8-C9-C10-C11 112°; C3 on C4 axial; C8 on C7 axial; C20 on C19 equatorial; N22 on C23 equatorial; C9 on C10 axial; C18 on C10 equatorial; N16 on C15 axial | 0.071 |